## Isomers, calculated (isolated molecules, 298.15 K, from a machine-learned potential, ±1.1 kJ/mol)

### C12H14S2

isomer: ΔH relative to the lowest isomer listed (kJ/mol)
C=C[C@@H](Cc1ccccc1)S/C=C\S: 0
C=C[C@@H](Cc1ccccc1)S/C=C/S: 11

### C11H20F3NO2SSi

CC(=O)N[C@@]1([Si](C)(C)C)C[C@@H](OC(F)(F)F)CCS1: 0
CC(=O)N[C@@]1([Si](C)(C)C)C[C@H](OC(F)(F)F)CCS1: 8